Calculated enthalpies of isomers (isolated molecules, 298.15 K, machine-learned potential, ±1.3 kJ/mol):

C13H11FN4O3

isomer	enthalpy above the lowest of these (kJ/mol)
CO/N=C(\F)c1cnc(C)cc1OC(=O)c1cccnn1	0.0
CO/N=C(/F)c1cnc(C)cc1OC(=O)c1cccnn1	11.8

C12H12FN7O2S

isomer	enthalpy above the lowest of these (kJ/mol)
O=C(N[C@H]1OCCC[C@H]1/N=N/c1ccc(F)cn1)c1nnns1	0.0
O=C(N[C@H]1OCCC[C@@H]1/N=N/c1ccc(F)cn1)c1nnns1	5.2